# Acidities (calculated, gas phase, 298.15 K, ±0.5 kcal/mol)

## COCNC(=O)NCC1CC1

| ion formed | atom | deprotonation enthalpy (kcal/mol) |
| --- | --- | --- |
| COCNC(=O)[N-]CC1CC1 | N | 355.2 |
| COC[N-]C(=O)NCC1CC1 | N | 356.6 |

## COCNC(=O)NCC=O

| ion formed | atom | deprotonation enthalpy (kcal/mol) |
| --- | --- | --- |
| COCNC(=O)[N-]CC=O | N | 347.6 |
| COCNC(=O)N[CH-]C=O | C | 350.6 |
| COC[N-]C(=O)NCC=O | N | 351.4 |

## COCNC(=O)NCCc1ccccc1

| ion formed | atom | deprotonation enthalpy (kcal/mol) |
| --- | --- | --- |
| COC[N-]C(=O)NCCc1ccccc1 | N | 353.5 |
| COCNC(=O)[N-]CCc1ccccc1 | N | 353.7 |

## COCNC(=O)NCF

| ion formed | atom | deprotonation enthalpy (kcal/mol) |
| --- | --- | --- |
| COCNC(=O)[N-]CF | N | 349.1 |
| COC[N-]C(=O)NCF | N | 352.0 |